**Tautomers, computed (isolated molecules, 298.15 K, ±3 kJ/mol)**

tautomer A,tautomer B,ΔH (A to B) (kJ/mol),ΔG (A to B) (kJ/mol),B at equilibrium (%)
CC(C)(C)N1CCC(C2CC2)C=C1O,CC(C)(C)N1CCC(C2CC2)CC1=O,-104,-105,>99